## Deprotonation enthalpies (calculated, isolated molecules, 298.15 K, from a machine-learned potential, ±2 kJ/mol)

### Nc1ccc2ccc(C=O)cc2n1

ion formed,atom,deprotonation enthalpy (kJ/mol)
[NH-]c1ccc2ccc(C=O)cc2n1,N,1456

### Nc1ccc2ccc(CO)nc2c1

ion formed,atom,deprotonation enthalpy (kJ/mol)
[NH-]c1ccc2ccc(CO)nc2c1,N,1473
Nc1ccc2ccc(C[O-])nc2c1,O,1551

### Nc1ccc2ccc(Cc3ccccc3)cc2n1

ion formed,atom,deprotonation enthalpy (kJ/mol)
[NH-]c1ccc2ccc(Cc3ccccc3)cc2n1,N,1481

### Nc1ccc2ccc(Cc3ccccc3)nc2c1

ion formed,atom,deprotonation enthalpy (kJ/mol)
[NH-]c1ccc2ccc(Cc3ccccc3)nc2c1,N,1486

### Nc1ccc2ccc(Cl)cc2n1

ion formed,atom,deprotonation enthalpy (kJ/mol)
[NH-]c1ccc2ccc(Cl)cc2n1,N,1466

### Nc1ccc2ccc(Cl)nc2c1

ion formed,atom,deprotonation enthalpy (kJ/mol)
[NH-]c1ccc2ccc(Cl)nc2c1,N,1469

### Nc1ccc2ccc(F)nc2c1

ion formed,atom,deprotonation enthalpy (kJ/mol)
[NH-]c1ccc2ccc(F)nc2c1,N,1474

### Nc1ccc2ccc(N)nc2c1

ion formed,atom,deprotonation enthalpy (kJ/mol)
[NH-]c1ccc2ccc(N)cc2n1,N,1494
[NH-]c1ccc2ccc(N)nc2c1,N,1501

### Nc1ccc2ccc(O)nc2c1

ion formed,atom,deprotonation enthalpy (kJ/mol)
Nc1ccc2ccc([O-])nc2c1,O,1443
[NH-]c1ccc2ccc(O)nc2c1,N,1488

### Nc1ccc2ccc(S)cc2n1

ion formed,atom,deprotonation enthalpy (kJ/mol)
Nc1ccc2ccc([S-])cc2n1,S,1407
[NH-]c1ccc2ccc(S)cc2n1,N,1473

### Nc1ccc2ccc(S)nc2c1

ion formed,atom,deprotonation enthalpy (kJ/mol)
Nc1ccc2ccc([S-])nc2c1,S,1413
[NH-]c1ccc2ccc(S)nc2c1,N,1478

### Nc1ccc2ccc([N+](=O)[O-])cc2n1

ion formed,atom,deprotonation enthalpy (kJ/mol)
[NH-]c1ccc2ccc([N+](=O)[O-])cc2n1,N,1441